Reaction enthalpies from bond strengths (computed, gas phase, 298.15 K, bond dissociation enthalpies in kcal/mol, machine-learned potential, ±0.5 kcal/mol):

ClCc1cnc[nH]1 + hydrogen fluoride (F) -> Fc1ncc(CCl)[nH]1 + hydrogen ([H][H])
Broken: C-H in ClCc1cnc[nH]1 116.8, F-H in hydrogen fluoride (F) 136.3
Formed: C-F in Fc1ncc(CCl)[nH]1 129.4, H-H in hydrogen ([H][H]) 104.1
ΔH = 253.1 - 233.5 = 19.6 kcal/mol

Clc1cnc[nH]1 + chlorine (ClCl) -> Clc1nc[nH]c1Cl + hydrogen chloride (Cl)
Broken: C-H in Clc1cnc[nH]1 118.8, Cl-Cl in chlorine (ClCl) 57.8
Formed: C-Cl in Clc1nc[nH]c1Cl 100.5, H-Cl in hydrogen chloride (Cl) 103.0
ΔH = 176.6 - 203.5 = -26.9 kcal/mol

N#CCc1cnc[nH]1 + hydrogen fluoride (F) -> Fc1cnc[nH]1 + acetonitrile (CC#N)
Broken: C-C in N#CCc1cnc[nH]1 102.6, F-H in hydrogen fluoride (F) 136.3
Formed: C-F in Fc1cnc[nH]1 127.6, C-H in acetonitrile (CC#N) 96.3
ΔH = 238.9 - 223.9 = 15.0 kcal/mol

Oc1cnc[nH]1 + bromine (BrBr) -> Oc1cnc(Br)[nH]1 + hydrogen bromide (Br)
Broken: C-H in Oc1cnc[nH]1 116.4, Br-Br in bromine (BrBr) 46.0
Formed: C-Br in Oc1cnc(Br)[nH]1 83.4, H-Br in hydrogen bromide (Br) 87.2
ΔH = 162.4 - 170.6 = -8.2 kcal/mol